Conformers (calculated, gas phase, atoms numbered as in the SMILES, hydrogens last, machine-learned potential, ±0.1 kcal/mol)

**N[C@H](C[N+](=O)[O-])c1ccc([N+](=O)[O-])cc1**

conformer	shape	relative energy (kcal/mol)
1	H16-N1-C2-C3 -172°; N1-C2-C3-N4 74°; C2-C3-N4-O5 -75°; N1-C2-C7-C8 -151°; C9-C10-N11-O12 0°; hydrogen bond N1-H···O5 2.24 Å	0.00
2	H16-N1-C2-C3 175°; N1-C2-C3-N4 179°; C2-C3-N4-O5 -60°; N1-C2-C7-C8 37°; C9-C10-N11-O12 -179°	0.49
3	H16-N1-C2-C3 57°; N1-C2-C3-N4 -77°; C2-C3-N4-O5 -118°; N1-C2-C7-C8 35°; C9-C10-N11-O12 -180°; hydrogen bond N1-H···O6 2.23 Å	0.88
4	H16-N1-C2-C3 73°; N1-C2-C3-N4 179°; C2-C3-N4-O5 -52°; N1-C2-C7-C8 -123°; C9-C10-N11-O12 1°	1.41
5	H16-N1-C2-C3 -72°; N1-C2-C3-N4 -73°; C2-C3-N4-O5 63°; N1-C2-C7-C8 17°; C9-C10-N11-O12 -177°; hydrogen bond N1-H···O5 2.23 Å	1.96

**N[C@H](C[SiH3])C(F)(F)F**

conformer	shape	relative energy (kcal/mol)
1	H9-N1-C2-C3 -179°; N1-C2-C3-Si4 52°; N1-C2-C5-F6 62°	0.00
2	H9-N1-C2-C3 178°; N1-C2-C3-Si4 171°; N1-C2-C5-F6 -173°	1.74
3	H9-N1-C2-C3 -178°; N1-C2-C3-Si4 -63°; N1-C2-C5-F6 -179°	1.85
4	H9-N1-C2-C3 -172°; N1-C2-C3-Si4 70°; N1-C2-C5-F6 65°	2.40
5	H9-N1-C2-C3 -169°; N1-C2-C3-Si4 -180°; N1-C2-C5-F6 -52°	3.09

16
N[C@H](C[SiH3])C(F)(F)F conformer 1, 0.00 kcal/mol
N 0.1260 -1.3489 -0.7162
C 0.4882 -0.3439 0.2642
C -0.4099 0.8765 0.1145
Si -2.2285 0.3984 0.1289
C 1.9572 0.0416 0.1890
F 2.2750 0.5788 -0.9962
F 2.7473 -1.0292 0.3573
F 2.2877 0.9280 1.1333
H 0.6939 -2.1797 -0.6205
H 0.2589 -0.9921 -1.6541
H 0.3535 -0.7768 1.2573
H -0.2130 1.5867 0.9177
H -0.1788 1.3900 -0.8227
H -2.4603 -0.6137 1.1779
H -2.6742 -0.1195 -1.1753
H -3.0229 1.6036 0.4449

16
N[C@H](C[SiH3])C(F)(F)F conformer 2, 1.74 kcal/mol
N 1.9456 -0.6657 -0.5629
C 0.8021 0.1169 -0.1321
C -0.1830 -0.7726 0.6181
Si -1.6408 0.0285 1.4988
C 0.1340 0.8383 -1.2919
F -0.8260 1.6726 -0.8703
F -0.4279 -0.0125 -2.1592
F 1.0168 1.5746 -1.9793
H 2.5970 -0.1004 -1.0911
H 1.6454 -1.4260 -1.1595
H 1.1619 0.9093 0.5277
H -0.5540 -1.5487 -0.0568
H 0.3982 -1.2900 1.3834
H -2.7525 0.3389 0.5850
H -1.1961 1.2636 2.1739
H -2.1206 -0.9271 2.5163

16
N[C@H](C[SiH3])C(F)(F)F conformer 3, 1.85 kcal/mol
N -0.5751 0.5509 -1.6141
C -0.6326 -0.4771 -0.5946
C -0.8280 0.1394 0.7898
Si 0.5101 1.2669 1.4906
C 0.5742 -1.4010 -0.6318
F 0.5026 -2.3560 0.3017
F 1.7215 -0.7339 -0.4342
F 0.6789 -2.0128 -1.8186
H -0.4838 0.1431 -2.5343
H 0.2190 1.1605 -1.4668
H -1.4842 -1.1224 -0.8187
H -1.7407 0.7348 0.7344
H -1.0139 -0.6503 1.5199
H 1.0412 2.1749 0.4531
H 1.6245 0.5006 2.0732
H -0.1136 2.0823 2.5504

16
N[C@H](C[SiH3])C(F)(F)F conformer 4, 2.40 kcal/mol
N 0.6327 0.4422 -1.4462
C -0.0836 -0.4108 -0.5131
C 0.1408 0.0528 0.9217
Si -0.6946 1.6761 1.3463
C 0.4309 -1.8275 -0.6991
F 1.7084 -1.9703 -0.3558
F 0.3136 -2.2115 -1.9797
F -0.2825 -2.6906 0.0369
H 0.3818 0.2277 -2.4013
H 0.4144 1.4142 -1.2799
H -1.1605 -0.4819 -0.7128
H -0.2456 -0.7008 1.6109
H 1.2146 0.1349 1.0995
H -0.2057 2.7647 0.4733
H -2.1531 1.5493 1.1512
H -0.4116 2.0314 2.7482

**N[C@H](C[SiH3])c1ccco1**

conformer	shape	relative energy (kcal/mol)
1	H10-N1-C2-C3 -177°; N1-C2-C3-Si4 49°; N1-C2-C5-C6 119°	0.00
2	H10-N1-C2-C3 65°; N1-C2-C3-Si4 50°; N1-C2-C5-C6 -114°	0.14
3	H10-N1-C2-C3 178°; N1-C2-C3-Si4 179°; N1-C2-C5-C6 -115°	0.38
4	H10-N1-C2-C3 63°; N1-C2-C3-Si4 -72°; N1-C2-C5-C6 6°	1.10
5	H10-N1-C2-C3 66°; N1-C2-C3-Si4 -67°; N1-C2-C5-C6 -123°	1.54

**N[C@H](Cc1ccc(C(F)(F)F)cc1)C(=O)O**

conformer	shape	relative energy (kcal/mol)
1	H17-N1-C2-C3 33°; N1-C2-C3-C4 -54°; C2-C3-C4-C5 -81°; C6-C7-C8-F9 24°; N1-C2-C14-O15 168°; hydrogen bond O16-H···N1 1.90 Å	0.00
2	H17-N1-C2-C3 -36°; N1-C2-C3-C4 65°; C2-C3-C4-C5 -105°; C6-C7-C8-F9 -152°; N1-C2-C14-O15 -165°; hydrogen bond O16-H···N1 1.93 Å	0.77
3	H17-N1-C2-C3 66°; N1-C2-C3-C4 -60°; C2-C3-C4-C5 90°; C6-C7-C8-F9 -38°; N1-C2-C14-O15 173°	1.31
4	H17-N1-C2-C3 -173°; N1-C2-C3-C4 -179°; C2-C3-C4-C5 -81°; C6-C7-C8-F9 32°; N1-C2-C14-O15 49°	1.39
5	H17-N1-C2-C3 159°; N1-C2-C3-C4 61°; C2-C3-C4-C5 -93°; C6-C7-C8-F9 28°; N1-C2-C14-O15 -14°	1.59